**Reaction energies, calculated (gas phase, 298.15 K, ±0.7 kcal/mol)**

reaction,type,heat of reaction (kcal/mol)
CCc1ccnc(C(=O)O)n1 + chlorine (ClCl) → CCc1nc(C(=O)O)ncc1Cl + hydrogen chloride (Cl),chlorination of the aromatic ring,-27.4
CCc1ccnc(C(=O)O)n1 + chlorine (ClCl) → CC(Cl)c1ccnc(C(=O)O)n1 + hydrogen chloride (Cl),chlorination of a saturated carbon,-28.9
CCc1ccnc(C(=O)O)n1 + methanol (CO) → CCc1ccnc(C(=O)OC)n1 + water (O),esterification with methanol,-2.4
CCc1ccnc(C(=O)O)n1 + nitric acid (O[N+](=O)[O-]) → CCc1cc([N+](=O)[O-])nc(C(=O)O)n1 + water (O),nitration of the aromatic ring with nitric acid,-25.2
CCc1ccnc(C(=O)O)n1 + chlorine (ClCl) → CCc1cc(Cl)nc(C(=O)O)n1 + hydrogen chloride (Cl),chlorination of the aromatic ring,-29.9
CCc1ccnc(C(=O)O)n1 + chlorine (ClCl) → O=C(O)c1nccc(CCCl)n1 + hydrogen chloride (Cl),chlorination of a saturated carbon,-27.5
CCc1ccnc(C(=O)O)n1 → CCc1ccncn1 + carbon dioxide (O=C=O),loss of carbon dioxide,-7.6
CCc1ccnc(C(=O)O)n1 + nitric acid (O[N+](=O)[O-]) → CCc1nc(C(=O)O)ncc1[N+](=O)[O-] + water (O),nitration of the aromatic ring with nitric acid,-22.6
CCc1ccnc(C(C)=O)n1 + nitric acid (O[N+](=O)[O-]) → CCc1cc([N+](=O)[O-])nc(C(C)=O)n1 + water (O),nitration of the aromatic ring with nitric acid,-26.7
CCc1ccnc(C(C)=O)n1 + chlorine (ClCl) → CCc1ccnc(C(=O)CCl)n1 + hydrogen chloride (Cl),chlorination of a saturated carbon,-24.4
CCc1ccnc(C(C)=O)n1 + nitric acid (O[N+](=O)[O-]) → CCc1nc(C(C)=O)ncc1[N+](=O)[O-] + water (O),nitration of the aromatic ring with nitric acid,-23.9
CCc1ccnc(C(C)=O)n1 + chlorine (ClCl) → CCc1cc(Cl)nc(C(C)=O)n1 + hydrogen chloride (Cl),chlorination of the aromatic ring,-30.7
CCc1ccnc(C(C)=O)n1 + methanol (CO) → CCc1ccnc(C(C)(O)OC)n1,addition of methanol to the carbonyl group,-12.4
CCc1ccnc(C(C)=O)n1 + chlorine (ClCl) → CC(=O)c1nccc(C(C)Cl)n1 + hydrogen chloride (Cl),chlorination of a saturated carbon,-29.3
CCc1ccnc(C(C)=O)n1 + chlorine (ClCl) → CCc1nc(C(C)=O)ncc1Cl + hydrogen chloride (Cl),chlorination of the aromatic ring,-28.0
CCc1ccnc(OC)n1 + chlorine (ClCl) → COc1nccc(C(C)Cl)n1 + hydrogen chloride (Cl),chlorination of a saturated carbon,-29.4
CCc1ccnc(OC)n1 + nitric acid (O[N+](=O)[O-]) → CCc1nc(OC)ncc1[N+](=O)[O-] + water (O),nitration of the aromatic ring with nitric acid,-25.8
CCc1ccnc(OC)n1 + nitric acid (O[N+](=O)[O-]) → CCc1cc([N+](=O)[O-])nc(OC)n1 + water (O),nitration of the aromatic ring with nitric acid,-27.7
CCc1ccnc(OC)n1 + chlorine (ClCl) → COc1nccc(CCCl)n1 + hydrogen chloride (Cl),chlorination of a saturated carbon,-28.8
CCc1ccnc(OC)n1 + chlorine (ClCl) → CCc1cc(Cl)nc(OC)n1 + hydrogen chloride (Cl),chlorination of the aromatic ring,-31.1
CCc1ccnc(OC)n1 + chlorine (ClCl) → CCc1nc(OC)ncc1Cl + hydrogen chloride (Cl),chlorination of the aromatic ring,-27.5
CCc1ccnc([Si](C)(C)C)n1 + chlorine (ClCl) → C[Si](C)(C)c1nccc(CCCl)n1 + hydrogen chloride (Cl),chlorination of a saturated carbon,-28.8
CCc1ccnc([Si](C)(C)C)n1 + chlorine (ClCl) → CCc1cc(Cl)nc([Si](C)(C)C)n1 + hydrogen chloride (Cl),chlorination of the aromatic ring,-31.6
CCc1ccnc([Si](C)(C)C)n1 + nitric acid (O[N+](=O)[O-]) → CCc1nc([Si](C)(C)C)ncc1[N+](=O)[O-] + water (O),nitration of the aromatic ring with nitric acid,-25.1
CCc1ccnc([Si](C)(C)C)n1 + nitric acid (O[N+](=O)[O-]) → CCc1cc([N+](=O)[O-])nc([Si](C)(C)C)n1 + water (O),nitration of the aromatic ring with nitric acid,-28.3
CCc1ccnc([Si](C)(C)C)n1 + chlorine (ClCl) → CCc1nc([Si](C)(C)C)ncc1Cl + hydrogen chloride (Cl),chlorination of the aromatic ring,-28.5
CCc1ccnc([Si](C)(C)C)n1 + chlorine (ClCl) → CC(Cl)c1ccnc([Si](C)(C)C)n1 + hydrogen chloride (Cl),chlorination of a saturated carbon,-29.6
CCc1ccncn1 + chlorine (ClCl) → CCc1cc(Cl)ncn1 + hydrogen chloride (Cl),chlorination of the aromatic ring,-31.0
CCc1ccncn1 + nitric acid (O[N+](=O)[O-]) → CCc1ccnc([N+](=O)[O-])n1 + water (O),nitration of the aromatic ring with nitric acid,-25.6
CCc1ccncn1 + chlorine (ClCl) → CCc1ncncc1Cl + hydrogen chloride (Cl),chlorination of the aromatic ring,-28.1
CCc1ccncn1 + chlorine (ClCl) → ClCCc1ccncn1 + hydrogen chloride (Cl),chlorination of a saturated carbon,-28.7
CCc1ccncn1 + nitric acid (O[N+](=O)[O-]) → CCc1cc([N+](=O)[O-])ncn1 + water (O),nitration of the aromatic ring with nitric acid,-27.1
CCc1ccncn1 + chlorine (ClCl) → CC(Cl)c1ccncn1 + hydrogen chloride (Cl),chlorination of a saturated carbon,-29.3
CCc1nccc(-c2ccccc2)n1 + methane (C) → ethane (CC) + Cc1nccc(-c2ccccc2)n1,exchange of groups with methane,2.6
CCc1nccc(-c2ccccc2)n1 + chlorine (ClCl) → CC(Cl)c1nccc(-c2ccccc2)n1 + hydrogen chloride (Cl),chlorination of a saturated carbon,-29.1
CCc1nccc(-c2ccccc2)n1 + chlorine (ClCl) → ClCCc1nccc(-c2ccccc2)n1 + hydrogen chloride (Cl),chlorination of a saturated carbon,-28.3
CCc1nccc(-c2ccccc2)n1 + chlorine (ClCl) → CCc1nccc(-c2ccccc2Cl)n1 + hydrogen chloride (Cl),chlorination of the aromatic ring,-26.8
CCc1nccc(-c2ccccc2)n1 + nitric acid (O[N+](=O)[O-]) → CCc1nccc(-c2cccc([N+](=O)[O-])c2)n1 + water (O),nitration of the aromatic ring with nitric acid,-30.3
CCc1nccc(-c2ccccc2)n1 + chlorine (ClCl) → CCc1ncc(Cl)c(-c2ccccc2)n1 + hydrogen chloride (Cl),chlorination of the aromatic ring,-25.4
CCc1nccc(-c2ccccc2)n1 + nitric acid (O[N+](=O)[O-]) → CCc1nccc(-c2ccccc2[N+](=O)[O-])n1 + water (O),nitration of the aromatic ring with nitric acid,-25.6
CCc1nccc(C(=O)OC)n1 + water (O) → CCc1nccc(C(=O)O)n1 + methanol (CO),hydrolysis of the C(=O)-O bond,2.1
CCc1nccc(C(=O)OC)n1 + nitric acid (O[N+](=O)[O-]) → CCc1nc(C(=O)OC)cc([N+](=O)[O-])n1 + water (O),nitration of the aromatic ring with nitric acid,-26.2
CCc1nccc(C(=O)OC)n1 + chlorine (ClCl) → CCc1nccc(C(=O)OCCl)n1 + hydrogen chloride (Cl),chlorination of a saturated carbon,-27.7
CCc1nccc(C(=O)OC)n1 + methane (C) → ethane (CC) + COC(=O)c1ccnc(C)n1,exchange of groups with methane,2.6
CCc1nccc(C(=O)OC)n1 + chlorine (ClCl) → COC(=O)c1ccnc(C(C)Cl)n1 + hydrogen chloride (Cl),chlorination of a saturated carbon,-28.5
CCc1nccc(C(=O)OC)n1 + nitric acid (O[N+](=O)[O-]) → CCc1ncc([N+](=O)[O-])c(C(=O)OC)n1 + water (O),nitration of the aromatic ring with nitric acid,-21.8
CCc1nccc(C(=O)OC)n1 + chlorine (ClCl) → CCc1nc(Cl)cc(C(=O)OC)n1 + hydrogen chloride (Cl),chlorination of the aromatic ring,-30.6
CCc1nccc(C(C)C)n1 + chlorine (ClCl) → CCc1ncc(Cl)c(C(C)C)n1 + hydrogen chloride (Cl),chlorination of the aromatic ring,-27.6
CCc1nccc(C(C)C)n1 + nitric acid (O[N+](=O)[O-]) → CCc1ncc([N+](=O)[O-])c(C(C)C)n1 + water (O),nitration of the aromatic ring with nitric acid,-24.9
CCc1nccc(C(C)C)n1 + nitric acid (O[N+](=O)[O-]) → CCc1nc(C(C)C)cc([N+](=O)[O-])n1 + water (O),nitration of the aromatic ring with nitric acid,-27.9
CCc1nccc(C(C)C)n1 + chlorine (ClCl) → CCc1nc(Cl)cc(C(C)C)n1 + hydrogen chloride (Cl),chlorination of the aromatic ring,-31.4
CCc1nccc(C(C)C)n1 + chlorine (ClCl) → CCc1nccc(C(C)(C)Cl)n1 + hydrogen chloride (Cl),chlorination of a saturated carbon,-31.2
CCc1nccc(C(C)C)n1 + chlorine (ClCl) → CC(C)c1ccnc(C(C)Cl)n1 + hydrogen chloride (Cl),chlorination of a saturated carbon,-29.1
CCc1nccc(N(C)C)n1 + nitric acid (O[N+](=O)[O-]) → CCc1ncc([N+](=O)[O-])c(N(C)C)n1 + water (O),nitration of the aromatic ring with nitric acid,-24.0
CCc1nccc(N(C)C)n1 + chlorine (ClCl) → CCc1nccc(N(C)CCl)n1 + hydrogen chloride (Cl),chlorination of a saturated carbon,-32.2
CCc1nccc(N(C)C)n1 + chlorine (ClCl) → CN(C)c1ccnc(CCCl)n1 + hydrogen chloride (Cl),chlorination of a saturated carbon,-29.0
CCc1nccc(N(C)C)n1 + chlorine (ClCl) → CCc1ncc(Cl)c(N(C)C)n1 + hydrogen chloride (Cl),chlorination of the aromatic ring,-23.7
CCc1nccc(N(C)C)n1 + chlorine (ClCl) → CCc1nc(Cl)cc(N(C)C)n1 + hydrogen chloride (Cl),chlorination of the aromatic ring,-31.7
CCc1nccc(N(C)C)n1 + nitric acid (O[N+](=O)[O-]) → CCc1nc(N(C)C)cc([N+](=O)[O-])n1 + water (O),nitration of the aromatic ring with nitric acid,-29.3
CCc1nccc(N(C)C)n1 + methane (C) → ethane (CC) + Cc1nccc(N(C)C)n1,exchange of groups with methane,2.6
CCc1nccc(N)n1 + methane (C) → ethane (CC) + Cc1nccc(N)n1,exchange of groups with methane,2.5
CCc1nccc(N)n1 + chlorine (ClCl) → CCc1nc(N)cc(Cl)n1 + hydrogen chloride (Cl),chlorination of the aromatic ring,-31.4
CCc1nccc(N)n1 + chlorine (ClCl) → Nc1ccnc(CCCl)n1 + hydrogen chloride (Cl),chlorination of a saturated carbon,-28.9
CCc1nccc(N)n1 + nitric acid (O[N+](=O)[O-]) → CCc1nc(N)cc([N+](=O)[O-])n1 + water (O),nitration of the aromatic ring with nitric acid,-28.5
CCc1nccc(N)n1 + nitric acid (O[N+](=O)[O-]) → CCc1ncc([N+](=O)[O-])c(N)n1 + water (O),nitration of the aromatic ring with nitric acid,-30.9
CCc1nccc(N)n1 + chlorine (ClCl) → CC(Cl)c1nccc(N)n1 + hydrogen chloride (Cl),chlorination of a saturated carbon,-29.1
CCc1nccc(N)n1 + chlorine (ClCl) → CCc1ncc(Cl)c(N)n1 + hydrogen chloride (Cl),chlorination of the aromatic ring,-29.2
CCc1nccc(O)n1 + chlorine (ClCl) → CCc1ncc(Cl)c(O)n1 + hydrogen chloride (Cl),chlorination of the aromatic ring,-25.9
CCc1nccc(O)n1 + chlorine (ClCl) → CC(Cl)c1nccc(O)n1 + hydrogen chloride (Cl),chlorination of a saturated carbon,-28.7
CCc1nccc(O)n1 + chlorine (ClCl) → CCc1nc(O)cc(Cl)n1 + hydrogen chloride (Cl),chlorination of the aromatic ring,-30.7
CCc1nccc(O)n1 + methane (C) → ethane (CC) + Cc1nccc(O)n1,exchange of groups with methane,2.5
CCc1nccc(O)n1 + nitric acid (O[N+](=O)[O-]) → CCc1nc(O)cc([N+](=O)[O-])n1 + water (O),nitration of the aromatic ring with nitric acid,-26.8
CCc1nccc(O)n1 + nitric acid (O[N+](=O)[O-]) → CCc1ncc([N+](=O)[O-])c(O)n1 + water (O),nitration of the aromatic ring with nitric acid,-26.5
CCc1nccc(O)n1 + chlorine (ClCl) → Oc1ccnc(CCCl)n1 + hydrogen chloride (Cl),chlorination of a saturated carbon,-28.6
CCc1nccc(S(C)(=O)=O)n1 + nitric acid (O[N+](=O)[O-]) → CCc1nc([N+](=O)[O-])cc(S(C)(=O)=O)n1 + water (O),nitration of the aromatic ring with nitric acid,-25.0
CCc1nccc(S(C)(=O)=O)n1 + chlorine (ClCl) → CCc1nc(Cl)cc(S(C)(=O)=O)n1 + hydrogen chloride (Cl),chlorination of the aromatic ring,-30.2
CCc1nccc(S(C)(=O)=O)n1 + chlorine (ClCl) → CCc1ncc(Cl)c(S(C)(=O)=O)n1 + hydrogen chloride (Cl),chlorination of the aromatic ring,-23.8
CCc1nccc(S(C)(=O)=O)n1 + chlorine (ClCl) → CC(Cl)c1nccc(S(C)(=O)=O)n1 + hydrogen chloride (Cl),chlorination of a saturated carbon,-28.5
CCc1nccc(S(C)(=O)=O)n1 + methane (C) → ethane (CC) + Cc1nccc(S(C)(=O)=O)n1,exchange of groups with methane,2.6
CCc1nccc(S(C)(=O)=O)n1 + nitric acid (O[N+](=O)[O-]) → CCc1ncc([N+](=O)[O-])c(S(C)(=O)=O)n1 + water (O),nitration of the aromatic ring with nitric acid,-17.9
CCc1nccc(S(C)(=O)=O)n1 + chlorine (ClCl) → CCc1nccc(S(=O)(=O)CCl)n1 + hydrogen chloride (Cl),chlorination of a saturated carbon,-23.1